## Conformers (calculated, gas phase, atoms numbered as in the SMILES, hydrogens last, from a machine-learned potential, ±0.1 kcal/mol)

### OB(O)CC[C@@H](Cl)C1CC1

conformer: shape | energy above the lowest (kcal/mol)
1: H11-O1-B2-O3 179°; O1-B2-O3-H12 0°; O1-B2-C4-C5 175°; B2-C4-C5-C6 176°; C4-C5-C6-Cl7 62° | 0.00
2: H11-O1-B2-O3 1°; O1-B2-O3-H12 0°; O1-B2-C4-C5 -150°; B2-C4-C5-C6 78°; C4-C5-C6-Cl7 175° | 3.02
3: H11-O1-B2-O3 -6°; O1-B2-O3-H12 2°; O1-B2-C4-C5 -45°; B2-C4-C5-C6 -80°; C4-C5-C6-Cl7 59° | 3.03
4: H11-O1-B2-O3 0°; O1-B2-O3-H12 0°; O1-B2-C4-C5 -173°; B2-C4-C5-C6 67°; C4-C5-C6-Cl7 64° | 3.61
5: H11-O1-B2-O3 -3°; O1-B2-O3-H12 6°; O1-B2-C4-C5 -127°; B2-C4-C5-C6 72°; C4-C5-C6-Cl7 -67° | 4.22

### OB(O)CC[C@@H](Cl)CF

1: H10-O1-B2-O3 180°; O1-B2-O3-H11 0°; O1-B2-C4-C5 167°; B2-C4-C5-C6 172°; C4-C5-C6-Cl7 -65° | 0.00
2: H10-O1-B2-O3 178°; O1-B2-O3-H11 -2°; O1-B2-C4-C5 -45°; B2-C4-C5-C6 -77°; C4-C5-C6-Cl7 -67° | 3.09
3: H10-O1-B2-O3 0°; O1-B2-O3-H11 -1°; O1-B2-C4-C5 -7°; B2-C4-C5-C6 -175°; C4-C5-C6-Cl7 176° | 3.66
4: H10-O1-B2-O3 6°; O1-B2-O3-H11 -4°; O1-B2-C4-C5 65°; B2-C4-C5-C6 65°; C4-C5-C6-Cl7 -71° | 4.08

### OB(O)CC[C@@H](Cl)c1cccs1

1: H13-O1-B2-O3 -3°; O1-B2-O3-H14 174°; O1-B2-C4-C5 -53°; B2-C4-C5-C6 -82°; C4-C5-C6-Cl7 -71° | 0.00
2: H13-O1-B2-O3 174°; O1-B2-O3-H14 176°; O1-B2-C4-C5 125°; B2-C4-C5-C6 -82°; C4-C5-C6-Cl7 -71° | 3.22
3: H13-O1-B2-O3 -4°; O1-B2-O3-H14 3°; O1-B2-C4-C5 -49°; B2-C4-C5-C6 -80°; C4-C5-C6-Cl7 -71° | 3.37
4: H13-O1-B2-O3 -179°; O1-B2-O3-H14 179°; O1-B2-C4-C5 87°; B2-C4-C5-C6 -179°; C4-C5-C6-Cl7 64° | 3.54